Computed conformers (gas phase, atoms numbered as in the SMILES, hydrogens last, machine-learned potential, ±0.1 kcal/mol)

CC(C)c1cccc2cc(O)[nH]c12

conformer: shape | relative energy (kcal/mol)
1: C1-C2-C4-C5 62°; C9-C10-O11-H25 -2° | 0.00
2: C1-C2-C4-C5 -117°; C9-C10-O11-H25 0° | 0.03
3: C1-C2-C4-C5 63°; C9-C10-O11-H25 123° | 2.64
4: C1-C2-C4-C5 -117°; C9-C10-O11-H25 -180° | 3.51

C#CCCSSCc1cccs1

1: C2-C3-C4-S5 180°; C3-C4-S5-S6 -58°; C4-S5-S6-C7 -86°; S5-S6-C7-C8 62°; S6-C7-C8-C9 68° | 0.00
2: C2-C3-C4-S5 -179°; C3-C4-S5-S6 -177°; C4-S5-S6-C7 90°; S5-S6-C7-C8 -58°; S6-C7-C8-C9 100° | 0.58
3: C2-C3-C4-S5 -67°; C3-C4-S5-S6 179°; C4-S5-S6-C7 -91°; S5-S6-C7-C8 59°; S6-C7-C8-C9 -96° | 0.67
4: C2-C3-C4-S5 -65°; C3-C4-S5-S6 -57°; C4-S5-S6-C7 -87°; S5-S6-C7-C8 63°; S6-C7-C8-C9 70° | 0.69
5: C2-C3-C4-S5 -62°; C3-C4-S5-S6 -59°; C4-S5-S6-C7 97°; S5-S6-C7-C8 64°; S6-C7-C8-C9 -98° | 0.96

N[C@H]1CC[C@H]2CSCN[C@]21N(CCO)Cc1ccccc1

1: H22-N1-C2-C3 62°; N9-C10-N11-C12 57°; C10-N11-C12-C13 -154°; N11-C12-C13-O14 -76°; C12-C13-O14-H39 84° | 0.00
2: H22-N1-C2-C3 151°; N9-C10-N11-C12 74°; C10-N11-C12-C13 -45°; N11-C12-C13-O14 -51°; C12-C13-O14-H39 73°; hydrogen bond N9-H···N1 2.03 Å; hydrogen bond O14-H···N9 1.93 Å | 1.12
3: H22-N1-C2-C3 51°; N9-C10-N11-C12 61°; C10-N11-C12-C13 -143°; N11-C12-C13-O14 -173°; C12-C13-O14-H39 -177° | 2.01
4: H22-N1-C2-C3 77°; N9-C10-N11-C12 48°; C10-N11-C12-C13 144°; N11-C12-C13-O14 67°; C12-C13-O14-H39 -75°; hydrogen bond N9-H···N1 1.97 Å | 2.66
5: H22-N1-C2-C3 -72°; N9-C10-N11-C12 42°; C10-N11-C12-C13 127°; N11-C12-C13-O14 63°; C12-C13-O14-H39 -73°; C4 on C5 axial; N11 on C10 axial; C2 on C10 equatorial | 2.79

N[C@H]1CC[C@H]2CSCN[C@@]21N(CCO)Cc1ccccc1

1: H22-N1-C2-C3 -177°; N9-C10-N11-C12 163°; C10-N11-C12-C13 120°; N11-C12-C13-O14 -61°; C12-C13-O14-H39 -179°; C4 on C5 equatorial; N11 on C10 axial; C2 on C10 equatorial; hydrogen bond N1-H···O14 2.16 Å | 0.00
2: H22-N1-C2-C3 179°; N9-C10-N11-C12 170°; C10-N11-C12-C13 99°; N11-C12-C13-O14 -160°; C12-C13-O14-H39 -167°; C4 on C5 equatorial; N11 on C10 axial; C2 on C10 equatorial | 1.28
3: H22-N1-C2-C3 -63°; N9-C10-N11-C12 -43°; C10-N11-C12-C13 150°; N11-C12-C13-O14 -61°; C12-C13-O14-H39 43°; C4 on C5 equatorial; N11 on C10 axial; C2 on C10 equatorial | 1.99
4: H22-N1-C2-C3 71°; N9-C10-N11-C12 179°; C10-N11-C12-C13 -160°; N11-C12-C13-O14 177°; C12-C13-O14-H39 175°; C4 on C5 equatorial; N11 on C10 axial; C2 on C10 equatorial | 2.63
5: H22-N1-C2-C3 81°; N9-C10-N11-C12 -52°; C10-N11-C12-C13 87°; N11-C12-C13-O14 -87°; C12-C13-O14-H39 34°; C4 on C5 equatorial; N11 on C10 axial; C2 on C10 equatorial; hydrogen bond O14-H···N9 1.89 Å | 3.49